Vibrations (calculated, gas phase, harmonic)

**C=C[C@@H](OC/C=C\C=O)[S@](C)=O, C8H12O3S**

Harmonic vibrations (cm^-1): 19, 35, 59, 91, 122, 132, 143, 193, 205, 238, 248, 281, 294, 335, 349, 419, 450, 511, 544, 608, 636, 691, 777, 786, 945, 961, 964, 971, 992, 1006, 1018, 1020, 1028, 1029, 1079, 1098, 1157, 1178, 1227, 1244, 1287, 1320, 1330, 1359, 1391, 1434, 1451, 1456, 1461, 1467, 1534, 1687, 1688, 1735, 3003, 3005, 3016, 3052, 3146, 3160, 3162, 3164, 3165, 3172, 3186, 3260
Zero-point energy: 497 kJ/mol
Entropy at 298.15 K (vibrations below 60 cm^-1 counted as 60): 494.1 J/(mol K)
Rotational constants (GHz): 1.233, 0.503, 0.407

**CC(=O)[C@@H]1CSC[C@@H]2[C@@H]1CSC[C@@H]2NO, C10H17NO2S2**

Harmonic vibrations (cm^-1): 46, 68, 93, 107, 118, 136, 147, 172, 190, 213, 249, 260, 292, 313, 322, 340, 359, 383, 425, 493, 509, 579, 586, 622, 656, 733, 742, 777, 781, 807, 852, 869, 877, 904, 921, 956, 962, 990, 1018, 1032, 1063, 1070, 1090, 1108, 1127, 1142, 1162, 1166, 1201, 1221, 1242, 1254, 1271, 1277, 1291, 1312, 1313, 1335, 1346, 1362, 1372, 1380, 1393, 1402, 1410, 1463, 1469, 1476, 1485, 1493, 1494, 1512, 1770, 3009, 3024, 3036, 3041, 3045, 3047, 3056, 3062, 3072, 3104, 3112, 3113, 3122, 3127, 3160, 3443, 3839
Zero-point energy: 704 kJ/mol
Entropy at 298.15 K (vibrations below 60 cm^-1 counted as 60): 520.6 J/(mol K)
Rotational constants (GHz): 0.630, 0.385, 0.281

**CC(=O)[C@@H]1CSC[C@@H]2[C@@H]1CSC[C@H]2NO, C10H17NO2S2**

Harmonic vibrations (cm^-1): 52, 68, 80, 103, 120, 165, 179, 190, 219, 235, 272, 286, 295, 322, 338, 370, 380, 408, 440, 495, 501, 572, 593, 631, 681, 702, 737, 758, 775, 782, 832, 862, 892, 901, 932, 937, 982, 997, 1027, 1042, 1053, 1071, 1074, 1096, 1119, 1142, 1166, 1187, 1191, 1215, 1230, 1243, 1268, 1276, 1282, 1314, 1319, 1330, 1352, 1360, 1377, 1388, 1394, 1409, 1420, 1466, 1470, 1483, 1483, 1487, 1491, 1504, 1767, 2966, 2982, 2989, 3026, 3042, 3050, 3056, 3059, 3062, 3097, 3114, 3117, 3125, 3150, 3161, 3486, 3813
Zero-point energy: 705 kJ/mol
Entropy at 298.15 K (vibrations below 60 cm^-1 counted as 60): 512.3 J/(mol K)
Rotational constants (GHz): 0.772, 0.345, 0.312

**CC(=O)[C@@H]1CSC[C@@H]2[C@H]1CSC[C@H]2NO, C10H17NO2S2**

Harmonic vibrations (cm^-1): 59, 69, 89, 102, 122, 148, 182, 188, 199, 236, 274, 281, 299, 314, 334, 354, 370, 389, 434, 501, 542, 557, 581, 648, 679, 706, 743, 757, 782, 792, 826, 864, 880, 892, 920, 946, 967, 979, 1000, 1028, 1041, 1070, 1089, 1105, 1126, 1154, 1166, 1183, 1193, 1221, 1226, 1255, 1261, 1267, 1295, 1322, 1324, 1334, 1337, 1356, 1380, 1390, 1394, 1399, 1400, 1463, 1468, 1470, 1484, 1487, 1493, 1512, 1769, 2975, 3037, 3038, 3042, 3048, 3058, 3061, 3063, 3074, 3095, 3103, 3115, 3119, 3126, 3162, 3451, 3842
Zero-point energy: 705 kJ/mol
Entropy at 298.15 K (vibrations below 60 cm^-1 counted as 60): 513.8 J/(mol K)
Rotational constants (GHz): 0.757, 0.334, 0.319

**CN(C)C[C@@H](O)C1CC1, C7H15NO**

Harmonic vibrations (cm^-1): 62, 73, 115, 143, 241, 254, 265, 270, 347, 388, 404, 468, 543, 576, 604, 788, 814, 828, 874, 904, 946, 1020, 1046, 1059, 1067, 1070, 1085, 1089, 1126, 1136, 1175, 1200, 1208, 1219, 1231, 1303, 1310, 1319, 1357, 1391, 1406, 1445, 1461, 1469, 1472, 1493, 1495, 1507, 1510, 1518, 1520, 2947, 2953, 2958, 2985, 3077, 3081, 3089, 3128, 3134, 3149, 3152, 3160, 3239, 3251, 3704
Zero-point energy: 572 kJ/mol
Entropy at 298.15 K (vibrations below 60 cm^-1 counted as 60): 411.5 J/(mol K)
Rotational constants (GHz): 3.741, 0.831, 0.787

**CC(=O)[C@@H](SC1CCCCC1)c1ccsc1C(F)F, C14H18F2OS2**

Harmonic vibrations (cm^-1): 27, 35, 41, 49, 61, 71, 104, 115, 135, 148, 159, 187, 216, 234, 250, 271, 292, 315, 340, 362, 380, 437, 440, 450, 497, 506, 548, 558, 572, 637, 688, 717, 736, 753, 766, 799, 810, 838, 853, 866, 889, 903, 914, 930, 937, 977, 1013, 1026, 1046, 1052, 1069, 1071, 1092, 1114, 1121, 1128, 1155, 1185, 1204, 1216, 1243, 1249, 1268, 1290, 1299, 1306, 1332, 1351, 1369, 1376, 1381, 1385, 1388, 1391, 1395, 1400, 1420, 1469, 1472, 1484, 1488, 1490, 1491, 1496, 1509, 1578, 1765, 3016, 3017, 3020, 3024, 3026, 3044, 3053, 3077, 3077, 3081, 3086, 3087, 3092, 3098, 3119, 3167, 3244, 3261
Zero-point energy: 783 kJ/mol
Entropy at 298.15 K (vibrations below 60 cm^-1 counted as 60): 602.2 J/(mol K)
Rotational constants (GHz): 0.406, 0.241, 0.201